## Computed enthalpies of homolysis of COc1cccc([N+](=O)[O-])c1C(C)C (gas phase, 298.15 K, machine-learned potential, ±0.6 kcal/mol)

bond: radicals formed; enthalpy of homolysis (kcal/mol)
- C-O: [CH3] + CC(C)c1c([O])cccc1[N+](=O)[O-]; 64.6
- C-O: C[O] + CC(C)c1[c]cccc1[N+](=O)[O-]; 99.1
- C-C: COc1[c]c([N+](=O)[O-])ccc1 + C[CH]C; 98.2
- C-C: C[CH]c1c(OC)cccc1[N+](=O)[O-] + [CH3]; 77.7
- C-H: [CH2]Oc1cccc([N+](=O)[O-])c1C(C)C + [H]; 97.9
- C-H: COc1[c]ccc([N+](=O)[O-])c1C(C)C + [H]; 112.4
- C-H: COc1c[c]cc([N+](=O)[O-])c1C(C)C + [H]; 113.5
- C-H: COc1cc[c]c([N+](=O)[O-])c1C(C)C + [H]; 115.9
- C-H: COc1cccc([N+](=O)[O-])c1[C](C)C + [H]; 89.8
- C-H: [CH2]C(C)c1c(OC)cccc1[N+](=O)[O-] + [H]; 101.4
- C-N: COc1ccc[c]c1C(C)C + O=[N+][O-]; 67.9